## Geometry and vibrations (computed, gas phase, Å, at the energy minimum)

### CC(C)(C)c1nccc(C(=O)NCN)c1C(C)(C)C, C15H25N3O

Frequencies (harmonic, cm-1): 40, 55, 60, 72, 122, 132, 148, 157, 173, 190, 195, 211, 230, 240, 254, 267, 274, 283, 292, 298, 323, 327, 366, 383, 386, 398, 414, 433, 448, 473, 489, 512, 546, 563, 577, 600, 656, 706, 765, 787, 815, 817, 845, 858, 866, 879, 944, 945, 952, 957, 960, 965, 971, 978, 1019, 1043, 1052, 1056, 1060, 1079, 1135, 1142, 1170, 1198, 1200, 1236, 1241, 1244, 1256, 1258, 1270, 1302, 1312, 1393, 1394, 1395, 1400, 1404, 1406, 1417, 1428, 1438, 1455, 1477, 1485, 1487, 1493, 1497, 1499, 1505, 1509, 1518, 1520, 1533, 1534, 1538, 1547, 1588, 1595, 1667, 1719, 3034, 3035, 3038, 3039, 3042, 3046, 3085, 3098, 3101, 3106, 3109, 3113, 3126, 3134, 3141, 3158, 3159, 3170, 3171, 3183, 3201, 3229, 3514, 3604, 3647
Zero-point energy: 1017 kJ/mol
Entropy at 298.15 K (vibrations below 60 cm^-1 counted as 60): 603.4 J/(mol K)
Rotational constants (GHz): 0.687, 0.254, 0.215

44
CC(C)(C)c1nccc(C(=O)NCN)c1C(C)(C)C C15H25N3O
C 0.688 -1.717 2.622
C 1.431 -0.393 2.434
C 2.925 -0.781 2.491
C 1.174 0.565 3.602
C 1.223 0.324 1.074
N 2.251 1.161 0.854
C 2.494 1.663 -0.344
C 1.775 1.251 -1.451
C 0.630 0.495 -1.232
C -0.042 -0.009 -2.480
O -0.268 -1.196 -2.664
N -0.292 0.922 -3.434
C -0.902 0.533 -4.702
N -2.271 0.087 -4.645
C 0.220 0.137 0.076
C -1.269 -0.208 0.331
C -1.609 -1.700 0.220
C -2.169 0.524 -0.685
C -1.715 0.373 1.680
H 0.878 -2.386 1.783
H 1.078 -2.197 3.520
H -0.383 -1.626 2.754
H 3.191 -1.420 1.648
H 3.566 0.093 2.477
H 3.104 -1.338 3.411
H 1.782 1.460 3.479
H 1.459 0.081 4.538
H 0.132 0.867 3.682
H 3.313 2.367 -0.423
H 2.086 1.509 -2.453
H -0.220 1.893 -3.188
H -0.829 1.393 -5.363
H -0.305 -0.275 -5.117
H -2.870 0.789 -4.234
H -2.331 -0.750 -4.082
H -2.685 -1.827 0.358
H -1.104 -2.307 0.962
H -1.339 -2.069 -0.767
H -1.888 1.574 -0.784
H -3.195 0.487 -0.318
H -2.169 0.060 -1.666
H -2.780 0.179 1.811
H -1.565 1.454 1.693
H -1.200 -0.043 2.533

### CC(C)(C)c1nccc(/C=N\O)n1, C9H13N3O

Frequencies (harmonic, cm-1): 30, 73, 124, 126, 174, 227, 245, 276, 293, 308, 312, 344, 375, 387, 423, 476, 510, 525, 562, 712, 729, 786, 818, 843, 853, 857, 893, 954, 960, 960, 969, 1008, 1009, 1028, 1054, 1054, 1116, 1213, 1216, 1247, 1252, 1268, 1339, 1372, 1395, 1402, 1413, 1437, 1475, 1484, 1495, 1496, 1509, 1509, 1533, 1553, 1607, 1625, 1645, 3033, 3034, 3039, 3107, 3109, 3117, 3120, 3131, 3134, 3177, 3187, 3217, 3298
Zero-point energy: 566 kJ/mol
Entropy at 298.15 K (vibrations below 60 cm^-1 counted as 60): 454.5 J/(mol K)
Rotational constants (GHz): 1.219, 0.633, 0.458

26
CC(C)(C)c1nccc(/C=N\O)n1 C9H13N3O
C 0.238 -1.982 -0.856
C 0.522 -1.302 0.479
C 2.020 -1.378 0.789
C -0.265 -2.001 1.591
C 0.116 0.159 0.456
N 0.319 0.857 1.579
C -0.039 2.141 1.562
C -0.594 2.752 0.450
C -0.770 1.955 -0.677
C -1.346 2.508 -1.901
N -1.577 1.925 -3.028
O -1.263 0.606 -3.149
N -0.412 0.659 -0.663
H 0.792 -1.515 -1.669
H -0.822 -1.951 -1.103
H 0.542 -3.027 -0.793
H 2.329 -2.422 0.837
H 2.604 -0.886 0.011
H 2.240 -0.903 1.743
H -0.067 -1.535 2.554
H 0.029 -3.050 1.641
H -1.337 -1.957 1.397
H 0.128 2.697 2.476
H -0.880 3.793 0.455
H -1.623 3.554 -1.889
H -0.884 0.303 -2.290

### CC(C)(C)c1nccc(Sc2cc(C(=O)O)c[nH]2)n1, C13H15N3O2S

Frequencies (harmonic, cm-1): 18, 28, 38, 53, 89, 120, 122, 134, 170, 188, 229, 248, 275, 276, 282, 299, 326, 329, 344, 379, 407, 436, 458, 509, 533, 541, 555, 560, 614, 637, 666, 669, 701, 709, 774, 798, 818, 821, 844, 856, 892, 954, 959, 962, 969, 976, 1005, 1008, 1048, 1054, 1081, 1116, 1143, 1168, 1188, 1207, 1213, 1244, 1248, 1264, 1286, 1336, 1383, 1395, 1398, 1402, 1430, 1442, 1450, 1457, 1484, 1496, 1498, 1507, 1508, 1510, 1534, 1590, 1594, 1600, 1799, 3028, 3032, 3035, 3103, 3106, 3108, 3115, 3132, 3135, 3176, 3216, 3269, 3277, 3593, 3784
Zero-point energy: 704 kJ/mol
Entropy at 298.15 K (vibrations below 60 cm^-1 counted as 60): 573.8 J/(mol K)
Rotational constants (GHz): 0.620, 0.184, 0.151

34
CC(C)(C)c1nccc(Sc2cc(C(=O)O)c[nH]2)n1 C13H15N3O2S
C -1.265 -1.870 3.060
C -1.069 -1.679 1.554
C -1.582 -2.917 0.812
C -1.845 -0.451 1.090
C 0.417 -1.543 1.275
N 1.188 -2.562 1.662
C 2.493 -2.453 1.407
C 3.045 -1.359 0.767
C 2.158 -0.348 0.409
S 2.822 1.107 -0.328
C 1.476 1.796 -1.196
C 1.523 2.417 -2.419
C 0.232 2.969 -2.642
C -0.176 3.711 -3.829
O 0.528 3.953 -4.778
O -1.468 4.115 -3.767
C -0.553 2.652 -1.553
N 0.217 1.971 -0.669
N 0.853 -0.429 0.673
H -0.730 -2.751 3.408
H -0.902 -1.003 3.614
H -2.326 -1.994 3.279
H -1.455 -2.806 -0.266
H -1.044 -3.806 1.135
H -2.644 -3.054 1.018
H -1.725 -0.285 0.020
H -1.524 0.445 1.623
H -2.905 -0.600 1.295
H 3.114 -3.283 1.717
H 4.099 -1.298 0.541
H 2.372 2.487 -3.076
H -1.632 4.583 -4.595
H -1.594 2.848 -1.368
H -0.097 1.437 0.127

### CC(C)(C)c1nccc2c1NCC[C@@H]2C(=O)Nc1cc[nH]c1, C17H22N4O

Frequencies (harmonic, cm-1): 18, 27, 44, 70, 77, 82, 99, 146, 156, 163, 195, 216, 226, 274, 284, 307, 317, 328, 340, 348, 357, 368, 401, 422, 464, 465, 480, 496, 521, 538, 571, 582, 588, 632, 640, 647, 661, 698, 716, 741, 791, 798, 811, 825, 841, 851, 863, 890, 901, 927, 940, 946, 956, 964, 972, 990, 1021, 1041, 1052, 1056, 1080, 1085, 1090, 1106, 1141, 1164, 1187, 1206, 1227, 1240, 1245, 1248, 1255, 1275, 1288, 1300, 1304, 1312, 1319, 1356, 1374, 1386, 1406, 1408, 1420, 1426, 1435, 1479, 1484, 1484, 1485, 1494, 1498, 1507, 1508, 1513, 1523, 1528, 1538, 1597, 1611, 1629, 1631, 1725, 2983, 3034, 3036, 3041, 3052, 3064, 3093, 3106, 3107, 3110, 3119, 3130, 3135, 3140, 3169, 3187, 3246, 3279, 3314, 3617, 3673, 3702
Zero-point energy: 981 kJ/mol
Entropy at 298.15 K (vibrations below 60 cm^-1 counted as 60): 608.4 J/(mol K)
Rotational constants (GHz): 0.475, 0.174, 0.156

44
CC(C)(C)c1nccc2c1NCC[C@@H]2C(=O)Nc1cc[nH]c1 C17H22N4O
C -2.914 -2.449 -2.227
C -1.967 -2.362 -1.029
C -2.792 -1.795 0.138
C -1.491 -3.791 -0.731
C -0.785 -1.443 -1.355
N -0.808 -0.878 -2.560
C 0.179 -0.063 -2.941
C 1.240 0.247 -2.114
C 1.293 -0.302 -0.835
C 0.276 -1.186 -0.439
N 0.362 -1.820 0.789
C 1.279 -1.325 1.802
C 2.617 -1.020 1.157
C 2.412 0.067 0.104
C 2.222 1.408 0.830
O 3.033 1.777 1.664
N 1.123 2.124 0.497
C 0.778 3.368 1.040
C -0.388 4.092 0.667
C -0.389 5.249 1.405
N 0.721 5.242 2.198
C 1.452 4.098 1.992
H -3.319 -1.475 -2.487
H -2.404 -2.839 -3.105
H -3.737 -3.118 -1.970
H -3.159 -0.800 -0.113
H -2.251 -1.711 1.080
H -3.654 -2.438 0.318
H -1.004 -4.209 -1.613
H -2.353 -4.417 -0.495
H -0.785 -3.859 0.093
H 0.105 0.349 -3.938
H 2.022 0.918 -2.445
H -0.501 -2.181 1.145
H 0.898 -0.419 2.290
H 1.383 -2.095 2.564
H 3.007 -1.922 0.686
H 3.329 -0.670 1.901
H 3.331 0.189 -0.473
H 0.516 1.745 -0.209
H -1.129 3.795 -0.056
H -1.088 6.065 1.424
H 0.974 5.966 2.841
H 2.366 3.890 2.510

### CC(C)(C)c1nccc2ccc(/N=N/c3cc[nH]c3)cc12, C17H18N4

Frequencies (harmonic, cm-1): 27, 39, 55, 68, 92, 120, 148, 168, 180, 204, 211, 213, 251, 309, 322, 323, 332, 347, 382, 385, 405, 464, 465, 495, 523, 547, 551, 560, 574, 596, 638, 660, 694, 717, 721, 727, 808, 816, 817, 819, 856, 872, 879, 889, 896, 931, 933, 951, 952, 972, 981, 986, 1000, 1024, 1053, 1054, 1072, 1091, 1095, 1146, 1148, 1167, 1204, 1230, 1242, 1260, 1269, 1277, 1306, 1329, 1340, 1381, 1403, 1404, 1414, 1426, 1432, 1449, 1460, 1477, 1481, 1487, 1497, 1502, 1507, 1510, 1527, 1538, 1544, 1594, 1606, 1630, 1668, 3036, 3037, 3042, 3104, 3105, 3119, 3138, 3144, 3144, 3175, 3178, 3196, 3224, 3258, 3266, 3278, 3287, 3693
Zero-point energy: 841 kJ/mol
Entropy at 298.15 K (vibrations below 60 cm^-1 counted as 60): 574.3 J/(mol K)
Rotational constants (GHz): 0.653, 0.144, 0.122

39
CC(C)(C)c1nccc2ccc(/N=N/c3cc[nH]c3)cc12 C17H18N4
C 2.839 -3.035 1.967
C 1.756 -2.131 1.375
C 0.818 -1.744 2.527
C 1.023 -2.956 0.307
C 2.394 -0.885 0.750
N 3.707 -0.817 0.837
C 4.369 0.241 0.310
C 3.750 1.275 -0.331
C 2.345 1.249 -0.451
C 1.645 2.297 -1.107
C 0.285 2.275 -1.223
C -0.433 1.186 -0.673
N -1.845 1.061 -0.729
N -2.411 1.964 -1.397
C -3.797 1.838 -1.444
C -4.662 0.882 -0.831
C -5.934 1.214 -1.205
N -5.872 2.326 -2.014
C -4.578 2.716 -2.166
C 0.221 0.163 -0.030
C 1.633 0.153 0.100
H 3.544 -3.361 1.206
H 2.357 -3.913 2.402
H 3.404 -2.523 2.743
H -0.017 -1.120 2.223
H 1.374 -1.205 3.295
H 0.413 -2.650 2.979
H 0.200 -2.428 -0.167
H 0.622 -3.861 0.765
H 1.721 -3.256 -0.475
H 5.445 0.220 0.427
H 4.317 2.099 -0.739
H 2.217 3.120 -1.515
H -0.256 3.066 -1.720
H -4.367 0.065 -0.199
H -6.879 0.760 -0.966
H -6.662 2.779 -2.432
H -4.295 3.565 -2.762
H -0.393 -0.627 0.366